Bond dissociation enthalpy by substituent, computed (isolated molecules, 298.15 K, ±0.5 kcal/mol)

{"substituent": "hydroxymethyl", "molecule": "NC(=O)CCCCCO", "product": "NC(=O)CCC[CH]CO + [H]", "bond_dissociation_enthalpy_kcal_per_mol": 97.2}
{"substituent": "acetamido", "molecule": "CC(=O)NCCCCC(N)=O", "product": "CC(=O)N[CH]CCCC(N)=O + [H]", "bond_dissociation_enthalpy_kcal_per_mol": 96.8}
{"substituent": "isopropyl", "molecule": "CC(C)CCCCC(N)=O", "product": "CC(C)[CH]CCCC(N)=O + [H]", "bond_dissociation_enthalpy_kcal_per_mol": 99.0}
{"substituent": "acetoxy", "molecule": "CC(=O)OCCCCC(N)=O", "product": "CC(=O)O[CH]CCCC(N)=O + [H]", "bond_dissociation_enthalpy_kcal_per_mol": 99.1}
{"substituent": "ethyl", "molecule": "CCCCCCC(N)=O", "product": "CC[CH]CCCC(N)=O + [H]", "bond_dissociation_enthalpy_kcal_per_mol": 98.8}
{"substituent": "carbamoyl", "molecule": "NC(=O)CCCCC(N)=O", "product": "NC(=O)[CH]CCCC(N)=O + [H]", "bond_dissociation_enthalpy_kcal_per_mol": 96.5}
{"substituent": "tert-butyl", "molecule": "CC(C)(C)CCCCC(N)=O", "product": "CC(C)(C)[CH]CCCC(N)=O + [H]", "bond_dissociation_enthalpy_kcal_per_mol": 99.1}
{"substituent": "cyclopropyl", "molecule": "NC(=O)CCCCC1CC1", "product": "NC(=O)CCC[CH]C1CC1 + [H]", "bond_dissociation_enthalpy_kcal_per_mol": 97.0}
{"substituent": "hydroxy", "molecule": "NC(=O)CCCCO", "product": "NC(=O)CCC[CH]O + [H]", "bond_dissociation_enthalpy_kcal_per_mol": 93.6}
{"substituent": "chloro", "molecule": "NC(=O)CCCCCl", "product": "NC(=O)CCC[CH]Cl + [H]", "bond_dissociation_enthalpy_kcal_per_mol": 97.3}
{"substituent": "mercapto", "molecule": "NC(=O)CCCCS", "product": "NC(=O)CCC[CH]S + [H]", "bond_dissociation_enthalpy_kcal_per_mol": 94.2}
{"substituent": "formyl", "molecule": "NC(=O)CCCCC=O", "product": "NC(=O)CCC[CH]C=O + [H]", "bond_dissociation_enthalpy_kcal_per_mol": 89.3}
{"substituent": "carboxy", "molecule": "NC(=O)CCCCC(=O)O", "product": "NC(=O)CCC[CH]C(=O)O + [H]", "bond_dissociation_enthalpy_kcal_per_mol": 93.0}
{"substituent": "methoxy", "molecule": "COCCCCC(N)=O", "product": "CO[CH]CCCC(N)=O + [H]", "bond_dissociation_enthalpy_kcal_per_mol": 94.2}
{"substituent": "methyl", "molecule": "CCCCCC(N)=O", "product": "C[CH]CCCC(N)=O + [H]", "bond_dissociation_enthalpy_kcal_per_mol": 98.6}
{"substituent": "ethynyl", "molecule": "C#CCCCCC(N)=O", "product": "C#C[CH]CCCC(N)=O + [H]", "bond_dissociation_enthalpy_kcal_per_mol": 89.3}
{"substituent": "trifluoromethyl", "molecule": "NC(=O)CCCCC(F)(F)F", "product": "NC(=O)CCC[CH]C(F)(F)F + [H]", "bond_dissociation_enthalpy_kcal_per_mol": 102.1}
{"substituent": "fluoro", "molecule": "NC(=O)CCCCF", "product": "NC(=O)CCC[CH]F + [H]", "bond_dissociation_enthalpy_kcal_per_mol": 99.8}
{"substituent": "vinyl", "molecule": "C=CCCCCC(N)=O", "product": "C=C[CH]CCCC(N)=O + [H]", "bond_dissociation_enthalpy_kcal_per_mol": 84.6}
{"substituent": "H", "molecule": "CCCCC(N)=O", "product": "[CH2]CCCC(N)=O + [H]", "bond_dissociation_enthalpy_kcal_per_mol": 101.5}
{"substituent": "methylsulfonyl", "molecule": "CS(=O)(=O)CCCCC(N)=O", "product": "CS(=O)(=O)[CH]CCCC(N)=O + [H]", "bond_dissociation_enthalpy_kcal_per_mol": 97.9}
{"substituent": "dimethylamino", "molecule": "CN(C)CCCCC(N)=O", "product": "CN(C)[CH]CCCC(N)=O + [H]", "bond_dissociation_enthalpy_kcal_per_mol": 92.9}
{"substituent": "cyano", "molecule": "N#CCCCCC(N)=O", "product": "N#C[CH]CCCC(N)=O + [H]", "bond_dissociation_enthalpy_kcal_per_mol": 92.4}
{"substituent": "aminomethyl", "molecule": "NCCCCCC(N)=O", "product": "NC[CH]CCCC(N)=O + [H]", "bond_dissociation_enthalpy_kcal_per_mol": 96.8}
{"substituent": "bromo", "molecule": "NC(=O)CCCCBr", "product": "NC(=O)CCC[CH]Br + [H]", "bond_dissociation_enthalpy_kcal_per_mol": 98.4}
{"substituent": "nitro", "molecule": "NC(=O)CCCC[N+](=O)[O-]", "product": "NC(=O)CCC[CH][N+](=O)[O-] + [H]", "bond_dissociation_enthalpy_kcal_per_mol": 96.2}
{"substituent": "methoxycarbonyl", "molecule": "COC(=O)CCCCC(N)=O", "product": "COC(=O)[CH]CCCC(N)=O + [H]", "bond_dissociation_enthalpy_kcal_per_mol": 92.9}
{"substituent": "methylthio", "molecule": "CSCCCCC(N)=O", "product": "CS[CH]CCCC(N)=O + [H]", "bond_dissociation_enthalpy_kcal_per_mol": 91.8}
{"substituent": "amino", "molecule": "NCCCCC(N)=O", "product": "N[CH]CCCC(N)=O + [H]", "bond_dissociation_enthalpy_kcal_per_mol": 90.8}
{"substituent": "benzyl", "molecule": "NC(=O)CCCCCc1ccccc1", "product": "NC(=O)CCC[CH]Cc1ccccc1 + [H]", "bond_dissociation_enthalpy_kcal_per_mol": 97.4}
{"substituent": "phenyl", "molecule": "NC(=O)CCCCc1ccccc1", "product": "NC(=O)CCC[CH]c1ccccc1 + [H]", "bond_dissociation_enthalpy_kcal_per_mol": 86.9}
{"substituent": "acetyl", "molecule": "CC(=O)CCCCC(N)=O", "product": "CC(=O)[CH]CCCC(N)=O + [H]", "bond_dissociation_enthalpy_kcal_per_mol": 91.3}

{"substituent": "vinyl", "molecule": "C#CCC(C=C)(OC)OC", "product": "C#C[CH2] + C=C[C](OC)OC", "bond_dissociation_enthalpy_kcal_per_mol": 65.0}
{"substituent": "difluoromethyl", "molecule": "C#CCC(OC)(OC)C(F)F", "product": "C#C[CH2] + CO[C](OC)C(F)F", "bond_dissociation_enthalpy_kcal_per_mol": 76.0}
{"substituent": "4-cyanophenyl", "molecule": "C#CCC(OC)(OC)c1ccc(C#N)cc1", "product": "C#C[CH2] + CO[C](OC)c1ccc(C#N)cc1", "bond_dissociation_enthalpy_kcal_per_mol": 66.5}
{"substituent": "H", "molecule": "C#CCC(OC)OC", "product": "C#C[CH2] + CO[CH]OC", "bond_dissociation_enthalpy_kcal_per_mol": 77.4}
{"substituent": "methyl", "molecule": "C#CCC(C)(OC)OC", "product": "C#C[CH2] + CO[C](C)OC", "bond_dissociation_enthalpy_kcal_per_mol": 76.9}
{"substituent": "bromo", "molecule": "C#CCC(Br)(OC)OC", "product": "C#C[CH2] + CO[C](Br)OC", "bond_dissociation_enthalpy_kcal_per_mol": 74.8}
{"substituent": "propargyl", "molecule": "C#CCC(CC#C)(OC)OC", "product": "C#C[CH2] + C#CC[C](OC)OC", "bond_dissociation_enthalpy_kcal_per_mol": 78.6}
{"substituent": "methoxycarbonyl", "molecule": "C#CCC(OC)(OC)C(=O)OC", "product": "C#C[CH2] + CO[C](OC)C(=O)OC", "bond_dissociation_enthalpy_kcal_per_mol": 67.7}

{"substituent": "ethyl", "molecule": "CCCC(N)CC1CC1", "product": "CCC[CH]CC1CC1 + [NH2]", "bond_dissociation_enthalpy_kcal_per_mol": 86.6}
{"substituent": "vinyl", "molecule": "C=CCC(N)CC1CC1", "product": "C=CC[CH]CC1CC1 + [NH2]", "bond_dissociation_enthalpy_kcal_per_mol": 87.1}
{"substituent": "trifluoromethyl", "molecule": "NC(CC1CC1)CC(F)(F)F", "product": "[NH2] + FC(F)(F)C[CH]CC1CC1", "bond_dissociation_enthalpy_kcal_per_mol": 86.6}
{"substituent": "acetyl", "molecule": "CC(=O)CC(N)CC1CC1", "product": "CC(=O)C[CH]CC1CC1 + [NH2]", "bond_dissociation_enthalpy_kcal_per_mol": 87.6}
{"substituent": "nitro", "molecule": "NC(CC1CC1)C[N+](=O)[O-]", "product": "[NH2] + O=[N+]([O-])C[CH]CC1CC1", "bond_dissociation_enthalpy_kcal_per_mol": 86.0}
{"substituent": "methylthio", "molecule": "CSCC(N)CC1CC1", "product": "CSC[CH]CC1CC1 + [NH2]", "bond_dissociation_enthalpy_kcal_per_mol": 85.9}
{"substituent": "methoxycarbonyl", "molecule": "COC(=O)CC(N)CC1CC1", "product": "COC(=O)C[CH]CC1CC1 + [NH2]", "bond_dissociation_enthalpy_kcal_per_mol": 87.4}
{"substituent": "chloro", "molecule": "NC(CCl)CC1CC1", "product": "[NH2] + ClC[CH]CC1CC1", "bond_dissociation_enthalpy_kcal_per_mol": 85.9}
{"substituent": "bromo", "molecule": "NC(CBr)CC1CC1", "product": "[NH2] + BrC[CH]CC1CC1", "bond_dissociation_enthalpy_kcal_per_mol": 83.4}
{"substituent": "carbamoyl", "molecule": "NC(=O)CC(N)CC1CC1", "product": "NC(=O)C[CH]CC1CC1 + [NH2]", "bond_dissociation_enthalpy_kcal_per_mol": 89.1}
{"substituent": "carboxy", "molecule": "NC(CC(=O)O)CC1CC1", "product": "[NH2] + O=C(O)C[CH]CC1CC1", "bond_dissociation_enthalpy_kcal_per_mol": 88.7}
{"substituent": "isopropyl", "molecule": "CC(C)CC(N)CC1CC1", "product": "CC(C)C[CH]CC1CC1 + [NH2]", "bond_dissociation_enthalpy_kcal_per_mol": 86.2}
{"substituent": "methyl", "molecule": "CCC(N)CC1CC1", "product": "CC[CH]CC1CC1 + [NH2]", "bond_dissociation_enthalpy_kcal_per_mol": 86.4}
{"substituent": "mercapto", "molecule": "NC(CS)CC1CC1", "product": "[NH2] + SC[CH]CC1CC1", "bond_dissociation_enthalpy_kcal_per_mol": 86.2}
{"substituent": "amino", "molecule": "NCC(N)CC1CC1", "product": "NC[CH]CC1CC1 + [NH2]", "bond_dissociation_enthalpy_kcal_per_mol": 88.2}
{"substituent": "hydroxymethyl", "molecule": "NC(CCO)CC1CC1", "product": "[NH2] + OCC[CH]CC1CC1", "bond_dissociation_enthalpy_kcal_per_mol": 88.8}
{"substituent": "tert-butyl", "molecule": "CC(C)(C)CC(N)CC1CC1", "product": "CC(C)(C)C[CH]CC1CC1 + [NH2]", "bond_dissociation_enthalpy_kcal_per_mol": 83.8}
{"substituent": "methoxy", "molecule": "COCC(N)CC1CC1", "product": "COC[CH]CC1CC1 + [NH2]", "bond_dissociation_enthalpy_kcal_per_mol": 87.8}
{"substituent": "ethynyl", "molecule": "C#CCC(N)CC1CC1", "product": "C#CC[CH]CC1CC1 + [NH2]", "bond_dissociation_enthalpy_kcal_per_mol": 87.9}
{"substituent": "H", "molecule": "CC(N)CC1CC1", "product": "C[CH]CC1CC1 + [NH2]", "bond_dissociation_enthalpy_kcal_per_mol": 86.5}
{"substituent": "aminomethyl", "molecule": "NCCC(N)CC1CC1", "product": "NCC[CH]CC1CC1 + [NH2]", "bond_dissociation_enthalpy_kcal_per_mol": 86.3}
{"substituent": "formyl", "molecule": "NC(CC=O)CC1CC1", "product": "[NH2] + O=CC[CH]CC1CC1", "bond_dissociation_enthalpy_kcal_per_mol": 87.0}
{"substituent": "acetoxy", "molecule": "CC(=O)OCC(N)CC1CC1", "product": "CC(=O)OC[CH]CC1CC1 + [NH2]", "bond_dissociation_enthalpy_kcal_per_mol": 87.4}
{"substituent": "cyano", "molecule": "N#CCC(N)CC1CC1", "product": "N#CC[CH]CC1CC1 + [NH2]", "bond_dissociation_enthalpy_kcal_per_mol": 88.0}
{"substituent": "phenyl", "molecule": "NC(Cc1ccccc1)CC1CC1", "product": "[NH2] + [CH](Cc1ccccc1)CC1CC1", "bond_dissociation_enthalpy_kcal_per_mol": 87.4}
{"substituent": "hydroxy", "molecule": "NC(CO)CC1CC1", "product": "[NH2] + OC[CH]CC1CC1", "bond_dissociation_enthalpy_kcal_per_mol": 88.7}
{"substituent": "acetamido", "molecule": "CC(=O)NCC(N)CC1CC1", "product": "CC(=O)NC[CH]CC1CC1 + [NH2]", "bond_dissociation_enthalpy_kcal_per_mol": 88.1}
{"substituent": "benzyl", "molecule": "NC(CCc1ccccc1)CC1CC1", "product": "[NH2] + [CH](CCc1ccccc1)CC1CC1", "bond_dissociation_enthalpy_kcal_per_mol": 85.8}
{"substituent": "methylsulfonyl", "molecule": "CS(=O)(=O)CC(N)CC1CC1", "product": "CS(=O)(=O)C[CH]CC1CC1 + [NH2]", "bond_dissociation_enthalpy_kcal_per_mol": 85.0}
{"substituent": "cyclopropyl", "molecule": "NC(CC1CC1)CC1CC1", "product": "[NH2] + [CH](CC1CC1)CC1CC1", "bond_dissociation_enthalpy_kcal_per_mol": 87.3}
{"substituent": "dimethylamino", "molecule": "CN(C)CC(N)CC1CC1", "product": "CN(C)C[CH]CC1CC1 + [NH2]", "bond_dissociation_enthalpy_kcal_per_mol": 86.0}
{"substituent": "fluoro", "molecule": "NC(CF)CC1CC1", "product": "[NH2] + FC[CH]CC1CC1", "bond_dissociation_enthalpy_kcal_per_mol": 87.4}